## Bond strengths (calculated, isolated molecules, 298.15 K, some bonds left out, machine-learned potential, ±2 kJ/mol)

### NCc1ccc(-c2ccccc2)nn1

| bond | radicals formed | bond dissociation enthalpy (kJ/mol) |
| --- | --- | --- |
| C-C | NCc1cc[c]nn1 + phenyl radical ([c]1ccccc1) | 482.7 |
| C-H | NCc1ccc(-c2cc[c]cc2)nn1 + hydrogen atom ([H]) | 472.1 |
| C-H | NCc1ccc(-c2c[c]ccc2)nn1 + hydrogen atom ([H]) | 471.3 |
| C-H | NCc1ccc(-c2[c]cccc2)nn1 + hydrogen atom ([H]) | 466.0 |
| C-H | NCc1[c]cc(-c2ccccc2)nn1 + hydrogen atom ([H]) | 464.4 |
| C-H | NCc1c[c]c(-c2ccccc2)nn1 + hydrogen atom ([H]) | 458.5 |
| N-H | [NH]Cc1ccc(-c2ccccc2)nn1 + hydrogen atom ([H]) | 416.5 |
| C-C | [CH2]N + [c]1ccc(-c2ccccc2)nn1 | 394.9 |
| C-H | N[CH]c1ccc(-c2ccccc2)nn1 + hydrogen atom ([H]) | 318.2 |
| C-N | amino radical ([NH2]) + [CH2]c1ccc(-c2ccccc2)nn1 | 312.9 |

### N#CC1CC1O

| bond | radicals formed | bond dissociation enthalpy (kJ/mol) |
| --- | --- | --- |
| C-C | [C]#N + OC1[CH]C1 | 543.5 |
| C-H | N#CC1[CH]C1O + hydrogen atom ([H]) | 461.7 |
| C-H | N#C[C]1CC1O + hydrogen atom ([H]) | 435.2 |
| C-O | N#CC1[CH]C1 + hydroxyl radical ([OH]) | 433.1 |
| C-H | N#CC1C[C]1O + hydrogen atom ([H]) | 432.3 |

### C#Cc1cc(C(F)(F)F)cc(CO)n1

| bond | radicals formed | bond dissociation enthalpy (kJ/mol) |
| --- | --- | --- |
| C-C | [C]#C + OCc1cc(C(F)(F)F)c[c]n1 | 562.4 |
| C-H | [C]#Cc1cc(C(F)(F)F)cc(CO)n1 + hydrogen atom ([H]) | 561.0 |
| C-F | C#Cc1cc([C](F)F)cc(CO)n1 + fluorine atom ([F]) | 493.4 |
| C-H | C#Cc1[c]c(C(F)(F)F)cc(CO)n1 + hydrogen atom ([H]) | 486.6 |
| C-H | C#Cc1cc(C(F)(F)F)[c]c(CO)n1 + hydrogen atom ([H]) | 482.0 |
| C-C | C#Cc1c[c]cc(CO)n1 + F[C](F)F | 452.3 |
| O-H | C#Cc1cc(C(F)(F)F)cc(C[O])n1 + hydrogen atom ([H]) | 444.8 |
| C-C | C#Cc1cc(C(F)(F)F)c[c]n1 + [CH2]O | 410.7 |
| C-O | C#Cc1cc(C(F)(F)F)cc([CH2])n1 + hydroxyl radical ([OH]) | 352.9 |
| C-H | C#Cc1cc(C(F)(F)F)cc([CH]O)n1 + hydrogen atom ([H]) | 329.2 |